**Computed conformers of COc1ccc(/C=C\[C@@H]2C[C@@H]2C=O)cc1 (isolated molecules, atoms numbered as in the SMILES, hydrogens last, from a machine-learned potential, ±0.1 kcal/mol)**

{"conformer": "1", "shape": "C1-O2-C3-C4 178°; C5-C6-C7-C8 145°; C7-C8-C9-C10 -170°; C10-C11-C12-O13 150°", "energy_above_the_lowest_kcal_per_mol": 0.00}
{"conformer": "2", "shape": "C1-O2-C3-C4 -1°; C5-C6-C7-C8 146°; C7-C8-C9-C10 -170°; C10-C11-C12-O13 150°", "energy_above_the_lowest_kcal_per_mol": 0.09}
{"conformer": "3", "shape": "C1-O2-C3-C4 -3°; C5-C6-C7-C8 36°; C7-C8-C9-C10 122°; C10-C11-C12-O13 140°", "energy_above_the_lowest_kcal_per_mol": 0.71}
{"conformer": "4", "shape": "C1-O2-C3-C4 3°; C5-C6-C7-C8 -143°; C7-C8-C9-C10 123°; C10-C11-C12-O13 140°", "energy_above_the_lowest_kcal_per_mol": 0.77}
{"conformer": "5", "shape": "C1-O2-C3-C4 -180°; C5-C6-C7-C8 147°; C7-C8-C9-C10 -44°; C10-C11-C12-O13 147°", "energy_above_the_lowest_kcal_per_mol": 1.05}